## Computed enthalpies of homolysis (isolated molecules, 298.15 K, machine-learned potential, ±0.5 kcal/mol)

### NC(=O)CN=CCF

bond: radicals formed | enthalpy of homolysis (kcal/mol)
C-N: [CH2]C(N)=O + [N]=CCF | 74.1
C-C: N[C]=O + [CH2]N=CCF | 76.3
C-H: NC(=O)[CH]N=CCF + [H] | 83.9
C-H: NC(=O)CN=C[CH]F + [H] | 86.8
C-C: [CH]=NCC(N)=O + [CH2]F | 90.8
C-H: NC(=O)CN=[C]CF + [H] | 98.2
C-F: [CH2]C=NCC(N)=O + [F] | 98.4
C-N: [NH2] + O=[C]CN=CCF | 101.9
N-H: [NH]C(=O)CN=CCF + [H] | 116.1

### c1ccc2occc2c1

C-H: [c]1ccc2ccoc2c1 + [H] | 113.1
C-H: [c]1ccc2occc2c1 + [H] | 113.2
C-H: [c]1cccc2occc12 + [H] | 113.4
C-H: [c]1cccc2ccoc12 + [H] | 115.0
C-H: [c]1cc2ccccc2o1 + [H] | 119.4
C-H: [c]1coc2ccccc12 + [H] | 120.1

### OCCC(O)CS

C-S: [CH2]C(O)CCO + [SH] | 76.3
C-C: O[CH]CCO + [CH2]S | 79.9
S-H: OCCC(O)C[S] + [H] | 86.6
C-C: [CH2]CO + O[CH]CS | 86.8
C-C: [CH2]O + [CH2]C(O)CS | 88.0
C-H: OCC[C](O)CS + [H] | 90.9
C-H: O[CH]CC(O)CS + [H] | 92.9
C-H: OCCC(O)[CH]S + [H] | 94.3
C-O: [OH] + [CH2]CC(O)CS | 94.6
C-O: OCC[CH]CS + [OH] | 96.7
C-H: OC[CH]C(O)CS + [H] | 100.7
O-H: [O]CCC(O)CS + [H] | 104.6
O-H: [O]C(CS)CCO + [H] | 107.1

### C[Si](C)(C)CC(N)=S

C-Si: C[Si](C)C + [CH2]C(N)=S | 84.5
C-C: [CH2][Si](C)(C)C + N[C]=S | 86.0
C-Si: [CH3] + C[Si](C)CC(N)=S | 92.3
C-H: C[Si](C)(C)[CH]C(N)=S + [H] | 93.2
N-H: C[Si](C)(C)CC([NH])=S + [H] | 95.5
C-N: C[Si](C)(C)C[C]=S + [NH2] | 96.5
C-H: [CH2][Si](C)(C)CC(N)=S + [H] | 101.3